## Conformers of CO[C@@H](O)C(C)=O, calculated (isolated molecules, atoms numbered as in the SMILES, hydrogens last, ±0.1 kcal/mol)

conformer: shape | ΔE (kcal/mol)
1: C1-O2-C3-O4 63°; O2-C3-O4-H12 101°; O2-C3-C5-C6 60°; hydrogen bond O4-H···O7 2.02 Å | 0.00
2: C1-O2-C3-O4 -57°; O2-C3-O4-H12 116°; O2-C3-C5-C6 57°; hydrogen bond O4-H···O7 1.99 Å | 1.19
3: C1-O2-C3-O4 163°; O2-C3-O4-H12 -55°; O2-C3-C5-C6 -81° | 3.96
4: C1-O2-C3-O4 -63°; O2-C3-O4-H12 -59°; O2-C3-C5-C6 -161° | 4.84
5: C1-O2-C3-O4 160°; O2-C3-O4-H12 35°; O2-C3-C5-C6 -78° | 5.24